**Computed conformers (gas phase, atoms numbered as in the SMILES, hydrogens last, ±0.1 kcal/mol)**

**C=C(C)COC(=O)Cc1ccc(OC)cc1**

conformer,shape,ΔE (kcal/mol)
1,C1-C2-C4-O5 -123°; C2-C4-O5-C6 -100°; C4-O5-C6-O7 -7°; O5-C6-C8-C9 -80°; C6-C8-C9-C10 -85°,0.00
2,C1-C2-C4-O5 -123°; C2-C4-O5-C6 -100°; C4-O5-C6-O7 -7°; O5-C6-C8-C9 -81°; C6-C8-C9-C10 -82°,0.02
3,C1-C2-C4-O5 124°; C2-C4-O5-C6 -80°; C4-O5-C6-O7 -11°; O5-C6-C8-C9 -74°; C6-C8-C9-C10 -66°,0.26
4,C1-C2-C4-O5 -122°; C2-C4-O5-C6 -159°; C4-O5-C6-O7 -5°; O5-C6-C8-C9 -70°; C6-C8-C9-C10 -80°,0.61
5,C1-C2-C4-O5 -125°; C2-C4-O5-C6 -164°; C4-O5-C6-O7 -5°; O5-C6-C8-C9 -76°; C6-C8-C9-C10 104°,0.65

**C=CCC(=O)OCC(=O)O**

conformer,shape,ΔE (kcal/mol)
1,C1-C2-C3-C4 -129°; C2-C3-C4-O5 -13°; C3-C4-O6-C7 173°; C4-O6-C7-C8 -73°; O6-C7-C8-O9 -4°,0.00
2,C1-C2-C3-C4 -129°; C2-C3-C4-O5 -5°; C3-C4-O6-C7 -177°; C4-O6-C7-C8 74°; O6-C7-C8-O9 4°,0.30
3,C1-C2-C3-C4 118°; C2-C3-C4-O5 -126°; C3-C4-O6-C7 175°; C4-O6-C7-C8 -74°; O6-C7-C8-O9 -4°,0.38
4,C1-C2-C3-C4 -129°; C2-C3-C4-O5 -14°; C3-C4-O6-C7 178°; C4-O6-C7-C8 -70°; O6-C7-C8-O9 169°,0.99
5,C1-C2-C3-C4 -129°; C2-C3-C4-O5 -10°; C3-C4-O6-C7 -180°; C4-O6-C7-C8 71°; O6-C7-C8-O9 -169°,1.12

18
C=CCC(=O)OCC(=O)O conformer 1, 0.00 kcal/mol
C -0.7869 2.6342 -2.4924
C -0.6840 1.3825 -2.0526
C -0.9800 0.9771 -0.6451
C 0.1325 0.1744 -0.0292
O 1.0547 -0.3279 -0.6114
O -0.0457 0.0597 1.3091
C 0.8715 -0.8122 1.9365
C 0.5546 -2.2521 1.6044
O -0.3882 -2.6307 0.9701
O 1.4777 -3.0666 2.1452
H -1.0834 3.4399 -1.8335
H -0.5756 2.8855 -3.5210
H -0.3729 0.5928 -2.7236
H -1.1914 1.8378 -0.0120
H -1.8634 0.3332 -0.6023
H 1.8957 -0.5975 1.6398
H 0.7630 -0.6630 3.0074
H 1.2217 -3.9673 1.9106

18
C=CCC(=O)OCC(=O)O conformer 2, 0.30 kcal/mol
C -1.2339 3.1573 -1.0145
C -0.1733 2.5270 -0.5168
C 0.3285 1.2201 -1.0395
C 0.5260 0.1990 0.0480
O 0.4030 0.3799 1.2284
O 0.9018 -0.9903 -0.4819
C 1.0366 -2.0283 0.4666
C -0.3169 -2.5154 0.9312
O -1.3755 -2.1491 0.5091
O -0.1648 -3.4523 1.8845
H -1.5580 4.1070 -0.6159
H -1.8079 2.7368 -1.8295
H 0.3750 2.9584 0.3107
H 1.2956 1.3396 -1.5353
H -0.3497 0.7988 -1.7811
H 1.5527 -2.8434 -0.0338
H 1.6125 -1.7088 1.3322
H -1.0517 -3.7365 2.1380

18
C=CCC(=O)OCC(=O)O conformer 3, 0.38 kcal/mol
C 2.6222 2.4030 -0.0177
C 1.5404 1.7773 -0.4757
C 1.4805 0.2955 -0.7000
C 0.4444 -0.3829 0.1551
O 0.6367 -1.3072 0.8966
O -0.7745 0.1847 -0.0162
C -1.8201 -0.4768 0.6652
C -2.1778 -1.7696 -0.0314
O -1.7012 -2.1647 -1.0564
O -3.1366 -2.4153 0.6559
H 2.6301 3.4731 0.1266
H 3.5266 1.8599 0.2216
H 0.6442 2.3392 -0.7054
H 1.2110 0.0853 -1.7376
H 2.4374 -0.1730 -0.4866
H -2.6789 0.1885 0.6422
H -1.5526 -0.6927 1.6973
H -3.3318 -3.2242 0.1665

18
C=CCC(=O)OCC(=O)O conformer 4, 0.99 kcal/mol
C 2.8804 0.6441 -2.1048
C 1.8839 0.9759 -1.2879
C 1.4334 0.1213 -0.1478
C -0.0518 -0.1211 -0.1608
O -0.8640 0.4733 -0.8166
O -0.3848 -1.1045 0.7056
C -1.7794 -1.3526 0.7888
C -2.5719 -0.2502 1.4533
O -3.7711 -0.2116 1.4250
O -1.8076 0.6328 2.1128
H 3.4196 -0.2868 -1.9892
H 3.1803 1.2953 -2.9123
H 1.3490 1.9053 -1.4331
H 1.6477 0.6043 0.8102
H 1.9496 -0.8376 -0.1341
H -1.8872 -2.2516 1.3899
H -2.2115 -1.5155 -0.1948
H -2.4146 1.2792 2.4957

**C=CCC(=O)OCC(=O)OC**

conformer,shape,ΔE (kcal/mol)
1,C1-C2-C3-C4 -132°; C2-C3-C4-O5 -18°; C3-C4-O6-C7 172°; C4-O6-C7-C8 -73°; O6-C7-C8-O9 -6°,0.00
2,C1-C2-C3-C4 -130°; C2-C3-C4-O5 -12°; C3-C4-O6-C7 -177°; C4-O6-C7-C8 72°; O6-C7-C8-O9 8°,0.34
3,C1-C2-C3-C4 121°; C2-C3-C4-O5 -101°; C3-C4-O6-C7 -173°; C4-O6-C7-C8 74°; O6-C7-C8-O9 7°,0.53
4,C1-C2-C3-C4 130°; C2-C3-C4-O5 14°; C3-C4-O6-C7 -176°; C4-O6-C7-C8 69°; O6-C7-C8-O9 -169°,0.85